Bond dissociation enthalpy by substituent, computed (gas phase, 298.15 K, ±0.5 kcal/mol)

| substituent | molecule | product | bond dissociation enthalpy (kcal/mol) |
| --- | --- | --- | --- |
| 4-methylphenyl | Cc1ccc(CC(=O)C(=O)CN)cc1 | [CH2]c1ccc(C)cc1 + NCC(=O)[C]=O | 71.7 |
| methylthio | CSCC(=O)C(=O)CN | [CH2]SC + NCC(=O)[C]=O | 76.7 |
| acetyl | CC(=O)CC(=O)C(=O)CN | [CH2]C(C)=O + NCC(=O)[C]=O | 78.0 |
| acetoxy | CC(=O)OCC(=O)C(=O)CN | [CH2]OC(C)=O + NCC(=O)[C]=O | 81.3 |
| chloromethyl | NCC(=O)C(=O)CCCl | NCC(=O)[C]=O + [CH2]CCl | 82.6 |
| cyclobutyl | NCC(=O)C(=O)CC1CCC1 | NCC(=O)[C]=O + [CH2]C1CCC1 | 83.2 |
| H | CC(=O)C(=O)CN | [CH3] + NCC(=O)[C]=O | 84.6 |